Computed geometry and vibrations (gas phase, Å, at the energy minimum):

ClCC1=C[C@@H](c2ccccc2)C1, C11H11Cl:

23
ClCC1=C[C@@H](c2ccccc2)C1 C11H11Cl
H 1.9182 -3.7247 0.2902
C 2.0141 -3.0484 -0.5539
C 0.2660 1.0930 0.8512
H -2.7385 1.0699 -0.7002
C -0.7814 0.6292 0.0513
C -2.0163 2.6489 0.5633
H -1.6064 -0.9027 -1.1844
H 1.3039 -0.1043 -1.5194
C 0.5962 -0.9317 -1.5378
H 0.9929 2.6640 2.1127
C -1.9198 1.4201 -0.0844
H 1.1550 0.4852 0.9698
C -0.6793 -0.6957 -0.6481
Cl 3.5909 -2.2038 -0.3757
H -0.5606 -2.3472 1.0633
H -1.0426 4.0523 1.8635
H 0.3904 -1.2145 -2.5706
C -0.1737 -1.8679 0.1740
H -2.9090 3.2479 0.4503
C -0.9693 3.1009 1.3560
C 0.1745 2.3189 1.4963
H 2.0866 -3.6194 -1.4759
C 0.9080 -2.0699 -0.5914

Frequencies (harmonic, cm-1): 28, 38, 77, 134, 150, 254, 291, 322, 355, 411, 458, 540, 585, 626, 696, 711, 726, 765, 772, 860, 866, 901, 915, 935, 962, 988, 989, 1005, 1011, 1020, 1050, 1096, 1108, 1154, 1172, 1193, 1199, 1218, 1224, 1228, 1289, 1304, 1331, 1346, 1376, 1477, 1483, 1490, 1532, 1632, 1653, 1682, 3055, 3064, 3085, 3116, 3150, 3166, 3170, 3185, 3194, 3194, 3206
Zero-point energy: 117.5 kcal/mol
Entropy at 298.15 K (vibrations below 60 cm^-1 counted as 60): 432.8 J/(mol K)
Rotational constants (GHz): 1.929, 0.393, 0.346

CC(C)C[C@@H](N=O)c1ccccc1, C11H15NO:

28
CC(C)C[C@@H](N=O)c1ccccc1 C11H15NO
H 1.0078 2.2866 0.7843
C -0.4226 1.1843 -0.3706
H -3.7887 1.4102 -0.0032
H -0.1259 -1.1621 0.9125
C -2.3524 2.4903 1.1724
C 0.5055 -3.1061 0.2838
H 2.8414 -1.5860 0.3390
H 1.6200 0.8509 -0.9465
O 1.3427 1.2403 -3.2058
H 2.1251 -0.1425 1.0608
C 2.0119 -1.2202 0.9482
H 1.2907 -3.5704 -0.3160
H 2.1021 -1.6666 1.9382
N 0.3681 0.8195 -2.6349
C 0.5537 -1.0401 -1.1083
C -2.7395 1.5979 0.1770
H -0.3928 -1.3677 -1.5452
H -2.0869 0.2599 -1.3664
H -0.6950 3.4302 2.1603
H 0.5635 -3.5223 1.2893
H -0.4561 -3.3878 -0.1452
H -3.0992 2.9951 1.7687
C 0.6791 -1.5927 0.3102
C -1.7809 0.9467 -0.5891
C 0.6226 0.4855 -1.1939
C -1.0025 2.7345 1.3924
C -0.0435 2.0886 0.6185
H 1.3520 -1.4560 -1.7304

Frequencies (harmonic, cm-1): 33, 44, 59, 63, 111, 184, 193, 232, 252, 297, 310, 332, 407, 410, 429, 482, 485, 553, 627, 654, 711, 767, 802, 832, 860, 909, 927, 932, 958, 974, 989, 994, 1008, 1018, 1040, 1054, 1095, 1149, 1162, 1175, 1200, 1204, 1222, 1248, 1281, 1322, 1337, 1351, 1374, 1388, 1393, 1408, 1423, 1485, 1489, 1495, 1502, 1512, 1518, 1532, 1589, 1633, 1653, 3021, 3027, 3027, 3036, 3066, 3080, 3099, 3104, 3112, 3115, 3174, 3182, 3191, 3199, 3209
Zero-point energy: 149.7 kcal/mol
Entropy at 298.15 K (vibrations below 60 cm^-1 counted as 60): 478.4 J/(mol K)
Rotational constants (GHz): 0.950, 0.587, 0.461

CCO[C@@H]1CCC[C@@H]2CCSC[C@H]2CC1, C13H24OS:

39
CCO[C@@H]1CCC[C@@H]2CCSC[C@H]2CC1 C13H24OS
C 1.7820 0.9902 -2.0724
C 0.7952 0.7528 4.9849
H -0.3650 -2.3498 -0.8820
C -1.0506 -1.5803 -1.2501
C 0.1116 0.9205 0.6707
H -2.1999 -1.2627 2.0253
H -1.1713 -1.0392 -3.8496
C 1.1578 -0.0558 0.1188
O -0.1202 0.0328 2.9255
H 2.7599 1.1876 -1.6324
H 0.8922 1.5929 5.6712
H -1.6751 -2.0750 -1.9974
H 0.4394 -1.7130 -3.6160
C 0.0199 1.1659 3.7575
H 0.2848 -0.0599 5.4975
C 0.4053 0.3214 -4.3104
H 1.0195 -1.0321 0.5815
H -0.8443 0.4450 -1.9146
H -0.9726 1.5423 4.0324
H -2.4827 -0.2054 -0.3909
H 1.7912 0.4134 4.7075
H 0.5913 1.7916 1.1180
H 2.1603 0.2598 0.4121
H 1.7543 -1.0921 -1.6488
H 0.4544 0.0482 -5.3637
H -0.2282 1.2072 -4.2249
C -1.9947 -1.1454 -0.1139
C 1.1358 -0.2216 -1.4041
C -0.1677 -0.8143 -3.4777
C -0.8111 0.2916 1.7086
S 2.0897 0.7561 -3.8345
H -0.6601 -1.8218 1.4433
H 0.5438 1.9718 3.2325
C -0.2635 -0.4830 -1.9845
C -1.4148 -1.0465 1.2997
H -1.6281 0.9971 1.9126
H -2.7935 -1.8873 -0.0719
H 1.1667 1.8823 -1.9269
H -0.5116 1.3148 -0.1329

Frequencies (harmonic, cm-1): 42, 47, 74, 90, 114, 167, 179, 203, 212, 239, 254, 280, 285, 325, 337, 381, 398, 418, 433, 471, 504, 505, 561, 604, 699, 747, 769, 794, 822, 837, 849, 865, 871, 905, 924, 933, 960, 980, 1016, 1029, 1050, 1061, 1089, 1095, 1103, 1118, 1122, 1134, 1145, 1157, 1165, 1190, 1207, 1214, 1233, 1244, 1259, 1271, 1282, 1292, 1307, 1317, 1322, 1334, 1349, 1354, 1357, 1377, 1382, 1385, 1395, 1397, 1410, 1411, 1416, 1444, 1468, 1474, 1482, 1489, 1492, 1492, 1493, 1500, 1508, 1522, 1534, 2970, 2987, 2990, 3012, 3014, 3016, 3020, 3021, 3026, 3032, 3044, 3049, 3049, 3058, 3059, 3067, 3069, 3086, 3090, 3092, 3100, 3102, 3129, 3135
Zero-point energy: 223.3 kcal/mol
Entropy at 298.15 K (vibrations below 60 cm^-1 counted as 60): 517.9 J/(mol K)
Rotational constants (GHz): 1.051, 0.262, 0.221

Cc1ccc([C@@H]2C[C@@H]2/C=C\O)cc1, C12H14O:

27
Cc1ccc([C@@H]2C[C@@H]2/C=C\O)cc1 C12H14O
C -2.2747 2.4182 -0.8236
H -2.0942 0.3703 -1.0853
C -1.6489 1.3342 -1.2879
H -3.1925 2.3674 -0.2577
C 0.0872 -1.5486 -0.5674
C 0.4208 -3.0297 2.9165
C -0.3848 1.4007 -2.0633
H -0.5201 -3.5774 2.9044
C 0.7123 -0.3065 -0.4334
H -1.0209 3.6730 -1.4703
H -0.4890 1.4958 -3.1378
H 1.7263 0.9887 0.9393
H -0.5104 -3.3705 0.3844
C 0.5061 -2.0741 1.7600
H -0.3296 -1.8311 -1.5262
C 1.2328 0.0350 0.8107
H 0.7112 2.4752 -0.4599
O -1.8537 3.7003 -0.9875
C 0.8140 0.5950 -1.6149
C 0.8289 2.0861 -1.4618
H 1.5394 -0.5474 2.8506
H 1.2283 -3.7616 2.8738
H 1.4790 2.6576 -2.1074
C -0.0149 -2.4161 0.5106
H 1.4196 0.2064 -2.4238
H 0.4987 -2.5046 3.8666
C 1.1288 -0.8364 1.8915

Frequencies (harmonic, cm-1): 21, 29, 40, 72, 138, 157, 197, 266, 309, 337, 383, 414, 433, 474, 501, 554, 609, 651, 692, 702, 742, 749, 810, 830, 843, 854, 864, 942, 953, 964, 985, 1002, 1015, 1038, 1055, 1065, 1079, 1086, 1130, 1139, 1148, 1191, 1202, 1235, 1241, 1251, 1316, 1338, 1352, 1375, 1408, 1417, 1438, 1447, 1492, 1496, 1501, 1559, 1619, 1666, 1707, 3038, 3104, 3127, 3132, 3136, 3152, 3163, 3170, 3180, 3187, 3191, 3223, 3229, 3787
Zero-point energy: 143.5 kcal/mol
Entropy at 298.15 K (vibrations below 60 cm^-1 counted as 60): 465.2 J/(mol K)
Rotational constants (GHz): 1.655, 0.415, 0.398

Cc1ccc([C@@H]2C[C@H]2/C=C/O)cc1, C12H14O:

27
Cc1ccc([C@@H]2C[C@H]2/C=C/O)cc1 C12H14O
H -1.7322 0.1549 1.0081
H -3.7885 -2.6753 -2.1924
H 0.5269 1.9786 0.3715
C -2.1142 -1.3364 -2.0231
C 2.2110 0.5764 0.2791
H 2.5173 -0.2858 -0.2946
H 1.1284 -0.7184 1.6778
H 3.5914 1.6778 2.4660
H -3.7449 -1.4157 -3.4198
H 1.0418 -0.0901 -2.2296
C 2.6982 1.7435 3.0695
C -3.1261 -2.0965 -2.8338
H 0.7005 1.2283 3.3956
C -0.2272 0.1309 -0.5183
H 2.9186 1.3911 0.2919
C 0.7484 0.9215 0.2834
O 2.9054 2.5144 4.1738
C 1.5609 1.1334 2.7385
H -0.6007 -1.3756 -3.5397
H -3.3792 -1.1222 -0.3036
C 1.3905 0.3202 1.5131
C 0.0718 -0.3120 -1.8044
C -1.4852 -0.1713 0.0056
H -2.6386 -2.7796 -3.5271
C -0.8579 -1.0366 -2.5441
H 2.0962 2.5372 4.6908
C -2.4128 -0.8927 -0.7344

Frequencies (harmonic, cm-1): 6, 21, 50, 66, 99, 173, 186, 223, 298, 332, 374, 403, 414, 431, 440, 492, 548, 613, 649, 702, 737, 812, 819, 835, 854, 873, 911, 929, 963, 965, 986, 1009, 1009, 1041, 1065, 1075, 1083, 1107, 1127, 1130, 1153, 1199, 1220, 1242, 1250, 1256, 1311, 1334, 1336, 1346, 1400, 1417, 1431, 1442, 1497, 1500, 1502, 1559, 1617, 1665, 1724, 3038, 3104, 3125, 3126, 3137, 3143, 3147, 3164, 3167, 3181, 3186, 3215, 3236, 3826
Zero-point energy: 143.0 kcal/mol
Entropy at 298.15 K (vibrations below 60 cm^-1 counted as 60): 473.2 J/(mol K)
Rotational constants (GHz): 3.068, 0.294, 0.274